## Calculated dissociation curves (isolated molecules, molecules kept rigid in the shapes that they have in contact, zero with the same shapes far apart, from a machine-learned potential, ±0.4 kJ/mol)

### COCC[SiH3] and pyrrole (c1cc[nH]c1), O···H

distance (Å)	interaction energy (kJ/mol)
1.56	-12
1.76	-27
1.96	-30
2.16	-29
2.36	-25
2.66	-19
2.96	-14
3.46	-9
3.96	-6
4.96	-2
5.96	-1
7.96	0

### O=CCC=O and chloromethane (CCl), C···Cl

distance (Å)	interaction energy (kJ/mol)
2.91	-12
3.11	-20
3.31	-22
3.51	-21
3.71	-18
4.01	-15
4.31	-11
4.81	-7
5.31	-5
6.31	-3
7.31	-2
9.31	-1